## Bond dissociation enthalpies, computed (gas phase, 298.15 K, from a machine-learned potential, ±3 kJ/mol)

### c1cc(CCc2ccns2)c2cn[nH]c2c1

bond: radicals formed | bond dissociation enthalpy (kJ/mol)
- C-H: [c]1n[nH]c2cccc(CCc3ccns3)c12 + [H] | 488.1
- C-H: [c]1cnsc1CCc1cccc2[nH]ncc12 + [H] | 486.2
- C-H: [c]1ccc(CCc2ccns2)c2cn[nH]c12 + [H] | 477.4
- C-H: [c]1ccc2[nH]ncc2c1CCc1ccns1 + [H] | 473.4
- C-H: [c]1cc(CCc2ccns2)c2cn[nH]c2c1 + [H] | 472.0
- C-H: [c]1cc(CCc2cccc3[nH]ncc23)sn1 + [H] | 462.1
- C-C: [CH2]Cc1cccc2[nH]ncc12 + [c]1ccns1 | 454.9
- C-C: [c]1cccc2[nH]ncc12 + [CH2]Cc1ccns1 | 441.7
- N-H: C1=N[N]c2cccc(CCc3ccns3)c21 + [H] | 411.2
- C-H: [CH](Cc1ccns1)c1cccc2[nH]ncc12 + [H] | 367.6
- C-H: [CH](Cc1cccc2[nH]ncc12)c1ccns1 + [H] | 367.6
- C-C: [CH2]c1cccc2[nH]ncc12 + [CH2]c1ccns1 | 268.6

### c1cc(CCc2ncoc2Nc2ncno2)c2ccsc2c1

- C-C: [CH2]Cc1cccc2sccc12 + [c]1ncoc1Nc1ncno1 | 495.5
- C-H: [c]1nc(CCc2cccc3sccc23)c(Nc2ncno2)o1 + [H] | 493.3
- C-H: [c]1noc(Nc2ocnc2CCc2cccc3sccc23)n1 + [H] | 493.3
- C-H: [c]1cc2c(CCc3ncoc3Nc3ncno3)cccc2s1 + [H] | 490.8
- C-H: [c]1csc2cccc(CCc3ncoc3Nc3ncno3)c12 + [H] | 482.8
- C-H: [c]1ccc(CCc2ncoc2Nc2ncno2)c2ccsc12 + [H] | 475.9
- C-H: [c]1ccc2sccc2c1CCc1ncoc1Nc1ncno1 + [H] | 474.3
- C-H: [c]1cc(CCc2ncoc2Nc2ncno2)c2ccsc2c1 + [H] | 473.1
- C-C: [c]1cccc2sccc12 + [CH2]Cc1ncoc1Nc1ncno1 | 458.4
- C-N: [c]1ocnc1CCc1cccc2sccc12 + [NH]c1ncno1 | 445.5
- C-H: [CH](Cc1cccc2sccc12)c1ncoc1Nc1ncno1 + [H] | 394.6
- C-N: [NH]c1ocnc1CCc1cccc2sccc12 + [c]1ncno1 | 389.0
- C-H: [CH](Cc1ncoc1Nc1ncno1)c1cccc2sccc12 + [H] | 385.8
- N-H: c1cc(CCc2ncoc2[N]c2ncno2)c2ccsc2c1 + [H] | 345.9
- C-C: [CH2]c1cccc2sccc12 + [CH2]c1ncoc1Nc1ncno1 | 300.1

### c1cc(CCc2nnc3c(n2)CCNCC3)cnn1

- C-H: [c]1cnncc1CCc1nnc2c(n1)CCNCC2 + [H] | 466.5
- C-H: [c]1cc(CCc2nnc3c(n2)CCNCC3)cnn1 + [H] | 453.6
- C-H: [c]1nnccc1CCc1nnc2c(n1)CCNCC2 + [H] | 452.8
- C-C: [CH2]Cc1ccnnc1 + [c]1nnc2c(n1)CCNCC2 | 442.5
- C-C: [c]1ccnnc1 + [CH2]Cc1nnc2c(n1)CCNCC2 | 438.0
- N-H: c1cc(CCc2nnc3c(n2)CC[N]CC3)cnn1 + [H] | 402.8
- C-H: [CH]1CNCCc2nc(CCc3ccnnc3)nnc21 + [H] | 392.2
- C-H: [CH]1Cc2nc(CCc3ccnnc3)nnc2CCN1 + [H] | 391.5
- C-H: [CH]1CNCCc2nnc(CCc3ccnnc3)nc21 + [H] | 386.5
- C-H: [CH]1Cc2nnc(CCc3ccnnc3)nc2CCN1 + [H] | 386.2
- C-H: [CH](Cc1ccnnc1)c1nnc2c(n1)CCNCC2 + [H] | 380.9
- C-H: [CH](Cc1nnc2c(n1)CCNCC2)c1ccnnc1 + [H] | 380.4
- C-C: [CH2]c1ccnnc1 + [CH2]c1nnc2c(n1)CCNCC2 | 295.8

### c1cc(CNC2CCCCC2)c2cc3ccncc3cc2c1

- C-H: [c]1c2cnccc2cc2c(CNC3CCCCC3)cccc12 + [H] | 474.5
- C-H: [c]1ccc(CNC2CCCCC2)c2cc3ccncc3cc12 + [H] | 472.4
- C-H: [c]1cncc2cc3cccc(CNC4CCCCC4)c3cc12 + [H] | 471.9
- C-H: [c]1c2ccncc2cc2cccc(CNC3CCCCC3)c12 + [H] | 471.6
- C-H: [c]1ccc2cc3cnccc3cc2c1CNC1CCCCC1 + [H] | 469.5
- C-H: [c]1cc(CNC2CCCCC2)c2cc3ccncc3cc2c1 + [H] | 469.0
- C-H: [c]1cc2cc3c(CNC4CCCCC4)cccc3cc2cn1 + [H] | 457.1
- C-H: [c]1nccc2cc3c(CNC4CCCCC4)cccc3cc12 + [H] | 441.0
- C-H: [CH]1CCCCC1NCc1cccc2cc3cnccc3cc12 + [H] | 415.2
- C-H: [CH]1CCC(NCc2cccc3cc4cnccc4cc23)CC1 + [H] | 414.8
- C-H: [CH]1CCCC(NCc2cccc3cc4cnccc4cc23)C1 + [H] | 413.2
- C-C: [c]1cccc2cc3cnccc3cc12 + [CH2]NC1CCCCC1 | 399.8
- N-H: c1cc(C[N]C2CCCCC2)c2cc3ccncc3cc2c1 + [H] | 394.8
- C-H: c1cc(CN[C]2CCCCC2)c2cc3ccncc3cc2c1 + [H] | 381.2
- C-N: [NH]Cc1cccc2cc3cnccc3cc12 + [CH]1CCCCC1 | 350.7
- C-H: [CH](NC1CCCCC1)c1cccc2cc3cnccc3cc12 + [H] | 321.7
- C-N: [CH2]c1cccc2cc3cnccc3cc12 + [NH]C1CCCCC1 | 286.0

### c1cc(CNc2cncc3nocc23)cs1

- C-H: [c]1onc2cncc(NCc3ccsc3)c12 + [H] | 497.5
- C-H: [c]1sccc1CNc1cncc2nocc12 + [H] | 494.5
- C-H: [c]1cc(CNc2cncc3nocc23)cs1 + [H] | 492.8
- C-H: [c]1cscc1CNc1cncc2nocc12 + [H] | 485.0
- C-H: [c]1ncc2nocc2c1NCc1ccsc1 + [H] | 456.9
- C-H: [c]1ncc(NCc2ccsc2)c2conc12 + [H] | 448.3
- C-N: [NH]Cc1ccsc1 + [c]1cncc2nocc12 | 434.6
- C-C: [c]1ccsc1 + [CH2]Nc1cncc2nocc12 | 407.0
- N-H: c1cc(C[N]c2cncc3nocc23)cs1 + [H] | 349.7
- C-H: [CH](Nc1cncc2nocc12)c1ccsc1 + [H] | 343.2
- C-N: [CH2]c1ccsc1 + [NH]c1cncc2nocc12 | 236.7

### c1cc(CNc2ncc3c4c(cnc3n2)NCC4)ns1

- C-H: [c]1csnc1CNc1ncc2c3c(cnc2n1)NCC3 + [H] | 493.3
- C-H: [c]1cc(CNc2ncc3c4c(cnc3n2)NCC4)ns1 + [H] | 488.8
- C-N: [NH]Cc1ccsn1 + [c]1ncc2c3c(cnc2n1)NCC3 | 459.3
- C-H: [c]1nc2nc(NCc3ccsn3)ncc2c2c1NCC2 + [H] | 440.8
- C-H: [c]1nc(NCc2ccsn2)nc2ncc3c(c12)CCN3 + [H] | 437.8
- N-H: c1cc(C[N]c2ncc3c4c(cnc3n2)NCC4)ns1 + [H] | 420.6
- C-C: [c]1ccsn1 + [CH2]Nc1ncc2c3c(cnc2n1)NCC3 | 397.7
- C-H: [CH]1Cc2c(cnc3nc(NCc4ccsn4)ncc23)N1 + [H] | 378.8
- N-H: c1cc(CNc2ncc3c4c(cnc3n2)[N]CC4)ns1 + [H] | 345.2
- C-H: [CH]1CNc2cnc3nc(NCc4ccsn4)ncc3c21 + [H] | 341.7
- C-H: [CH](Nc1ncc2c3c(cnc2n1)NCC3)c1ccsn1 + [H] | 329.2
- C-N: [CH2]c1ccsn1 + [NH]c1ncc2c3c(cnc2n1)NCC3 | 311.4

### c1cc(CNc2nnsn2)c2ncsc2c1

- C-H: [c]1ccc2scnc2c1CNc1nnsn1 + [H] | 476.5
- C-H: [c]1ccc(CNc2nnsn2)c2ncsc12 + [H] | 475.9
- C-H: [c]1cc(CNc2nnsn2)c2ncsc2c1 + [H] | 473.8
- C-N: [NH]Cc1cccc2scnc12 + [c]1nnsn1 | 473.7
- C-H: [c]1nc2c(CNc3nnsn3)cccc2s1 + [H] | 465.1
- C-C: [c]1cccc2scnc12 + [CH2]Nc1nnsn1 | 417.5
- N-H: c1cc(C[N]c2nnsn2)c2ncsc2c1 + [H] | 415.0
- C-H: [CH](Nc1nnsn1)c1cccc2scnc12 + [H] | 329.7
- C-N: [CH2]c1cccc2scnc12 + [NH]c1nnsn1 | 297.3